Conformers, computed (gas phase, atoms numbered as in the SMILES, hydrogens last, ±0.004 eV):

C(=C\N1CCCCSC1)/c1nn[nH]n1:

conformer: shape | ΔE (eV)
- 1: C1-C2-N3-C4 -3°; C2-C1-C10-N11 0° | 0.000
- 2: C1-C2-N3-C4 -9°; C2-C1-C10-N11 1° | 0.007
- 3: C1-C2-N3-C4 8°; C2-C1-C10-N11 178° | 0.012
- 4: C1-C2-N3-C4 -6°; C2-C1-C10-N11 2° | 0.022
- 5: C1-C2-N3-C4 -6°; C2-C1-C10-N11 0° | 0.024

C(=C/N1CCCN1)/[C@@H]1CCO[C@@H]2CCCOCC[C@@H]12:

- 1: C1-C2-N3-C4 178°; C2-C1-C8-C9 94°; C1 on C8 equatorial; C13 on C12 equatorial; C18 on C19 equatorial | 0.000
- 2: C1-C2-N3-C4 153°; C2-C1-C8-C9 59°; C1 on C8 equatorial; C13 on C12 equatorial; C18 on C19 equatorial | 0.046
- 3: C1-C2-N3-C4 -65°; C2-C1-C8-C9 -99°; C1 on C8 equatorial; C13 on C12 equatorial; C18 on C19 equatorial | 0.061
- 4: C1-C2-N3-C4 -50°; C2-C1-C8-C9 -84°; C1 on C8 equatorial; C13 on C12 equatorial; C18 on C19 equatorial | 0.096
- 5: C1-C2-N3-C4 -161°; C2-C1-C8-C9 -120° | 0.133

C(=C/N1CCCN1)/[C@@H]1CCO[C@@H]2CCCOCC[C@H]12:

- 1: C1-C2-N3-C4 -58°; C2-C1-C8-C9 -128°; C1 on C8 equatorial; C13 on C12 equatorial; C18 on C19 axial | 0.000
- 2: C1-C2-N3-C4 -161°; C2-C1-C8-C9 -139°; C1 on C8 equatorial; C13 on C12 equatorial; C18 on C19 axial | 0.001
- 3: C1-C2-N3-C4 -162°; C2-C1-C8-C9 -137°; C1 on C8 equatorial; C13 on C12 equatorial; C18 on C19 axial | 0.002
- 4: C1-C2-N3-C4 163°; C2-C1-C8-C9 -173°; C1 on C8 equatorial; C13 on C12 equatorial; C18 on C19 axial | 0.028
- 5: C1-C2-N3-C4 130°; C2-C1-C8-C9 175°; C1 on C8 equatorial; C13 on C12 equatorial; C18 on C19 axial; hydrogen bond N7-H···O16 2.16 Å | 0.100

C(=C/N1CCCN1)/[C@@H]1CCO[C@H]2CCCOCC[C@H]12:

- 1: C1-C2-N3-C4 -49°; C2-C1-C8-C9 -127° | 0.000
- 2: C1-C2-N3-C4 143°; C2-C1-C8-C9 -162° | 0.049
- 3: C1-C2-N3-C4 64°; C2-C1-C8-C9 -115°; C1 on C8 axial; C13 on C12 equatorial; C18 on C19 equatorial | 0.079
- 4: C1-C2-N3-C4 25°; C2-C1-C8-C9 -152° | 0.080